# Computed geometry (isolated molecules, Å, at the energy minimum)

38
C13H16N4O4S
H -2.923 -1.413 -0.027
O 1.322 -0.141 -4.435
O 1.658 -2.269 -0.693
C 1.671 -0.942 -0.580
H 0.633 1.813 -3.206
C -0.902 -1.203 -0.790
C -1.580 -0.708 1.517
C -1.681 -2.049 2.226
N 0.109 3.770 2.419
H -1.109 -1.123 -1.855
C 0.264 0.996 -1.193
H -2.729 -2.329 2.344
H -2.382 0.260 -0.226
H -1.477 4.048 3.725
C 2.977 -2.847 -0.763
H 1.590 -1.039 -4.646
H -2.115 0.057 2.079
H 2.806 -3.916 -0.754
C -2.068 -0.742 0.070
N -0.072 2.169 -0.836
C -0.479 2.599 0.429
C 0.451 3.267 1.248
N -1.763 2.515 0.744
H -0.646 -2.238 -0.576
H -1.225 -2.007 3.213
C -2.101 3.039 1.932
C 0.294 -0.319 -0.402
H 1.482 3.358 0.933
C -1.182 3.641 2.768
O 2.684 -0.279 -0.554
O 3.624 -2.521 -1.937
H 3.525 -2.519 0.119
N 0.980 -0.231 -3.097
C 0.645 0.902 -2.618
H -1.174 -2.828 1.656
H 3.879 -1.595 -1.860
H -3.145 2.972 2.209
S 0.162 -0.150 1.418

Structure: C[C@@H]1CC[C@@](C(=O)OCO)(C(/C=N/O)=N\c2cnccn2)S1

38
C13H16N4O4S
H 1.546 1.405 -2.881
O -4.788 1.299 -0.160
C 0.771 2.641 -1.281
C 2.725 -4.052 2.462
C 0.081 -0.453 0.574
N 0.809 -1.379 0.091
H -0.295 4.453 -1.786
C -0.619 0.496 -0.394
H -0.827 3.039 -2.686
H -4.559 0.788 0.623
C -0.109 -0.187 2.032
C 0.046 3.540 -2.270
H -0.818 0.778 -2.509
O -2.656 -0.373 0.562
H 1.638 3.158 -0.872
S -0.285 2.225 0.155
N 3.449 -3.429 1.522
H 0.795 -4.337 3.370
H -4.402 -0.417 -1.224
O 2.061 0.214 2.234
H -4.599 1.116 -2.143
C 1.433 -2.296 0.950
C 2.795 -2.564 0.762
N 0.710 -2.925 1.867
N 0.808 0.150 2.853
C -4.223 0.657 -1.237
H 3.345 -2.050 -0.015
H 1.962 0.843 -1.256
H -1.106 -0.244 2.443
C -0.065 0.406 -1.820
H 3.241 -4.767 3.087
O -2.793 0.853 -1.307
H 0.158 -0.631 -2.060
C 1.371 -3.810 2.621
C 1.173 1.288 -1.862
H 0.717 3.812 -3.086
C -2.120 0.265 -0.317
H 2.630 0.486 2.958

Structure: C[C@@H]1CC[C@@](C(=O)OCO)(C(/C=N\O)=N/c2cnccn2)S1

38
C13H16N4O4S
N -2.121 -1.228 0.277
H 1.721 -3.299 -0.381
H 2.426 -1.448 2.215
H 1.870 3.305 -2.800
C 0.432 2.143 -1.707
C 0.608 0.069 1.369
H 1.612 2.472 0.055
H 2.509 1.788 -2.140
H -0.435 2.599 -2.187
N -1.076 -3.666 -2.205
S 0.033 0.385 -1.394
H -2.367 1.584 2.011
H 3.731 -0.554 1.354
H -1.435 2.505 0.209
N -0.028 -2.266 -0.014
C -1.752 -0.069 0.702
C 0.188 -3.831 -1.796
O 2.979 0.393 2.951
N -3.889 0.324 1.912
H 0.796 -4.534 -2.348
C -0.462 2.148 0.551
C 1.644 2.255 -2.611
H -3.698 -1.270 0.899
O -4.403 -0.831 1.433
O 1.859 0.034 0.922
C -2.686 0.657 1.564
O 0.289 -0.192 2.507
C -1.808 -2.807 -1.512
C 0.626 2.743 -0.324
H -2.837 -2.656 -1.810
C -1.278 -2.090 -0.430
H 2.187 0.333 3.495
H 1.473 1.770 -3.570
H -0.351 2.416 1.602
H 0.557 3.831 -0.358
C 0.701 -3.145 -0.707
C 2.796 -0.474 1.896
C -0.412 0.610 0.370

Structure: C[C@@H]1CC[C@@](C(=O)OCO)(C(/C=N\O)=N\c2cnccn2)S1